Calculated geometry (isolated molecules, Å, at the energy minimum):

50
C15H30OS3Si
Si -1.26 2.96 1.65
H -0.02 1.87 -0.22
C -2.33 4.49 1.78
H 1.22 -2.51 -2.52
H 0.30 -0.06 -1.95
C 1.32 -0.45 -1.89
C 1.49 -1.54 -2.95
H 4.94 -1.97 -3.13
H -0.98 0.09 1.08
H -3.24 -0.65 -0.13
C 0.21 3.09 2.80
C 0.63 -2.07 -0.04
C 1.52 -0.90 -0.44
H 2.93 -2.56 -4.15
H -0.88 -0.06 2.84
H -4.60 -0.95 0.98
H 3.24 -3.19 -1.42
C -3.63 -0.48 0.87
C 3.86 -2.30 -1.30
C -1.56 0.12 2.01
H -2.53 -2.57 -0.62
H -0.11 3.18 3.84
H 0.98 -3.01 -0.48
H 0.77 -1.38 -3.75
C -2.28 1.46 2.16
H -3.20 4.41 1.13
S 3.23 -1.27 0.04
H 0.81 3.97 2.56
H 4.30 -0.52 -2.39
H 0.65 -2.18 1.05
H -1.29 -3.76 -0.17
H 4.82 -2.64 -0.90
H 2.99 -0.82 -4.32
H -2.68 4.64 2.80
C -2.65 -0.94 1.94
H 0.85 2.22 2.72
H -3.16 -0.98 2.90
C -1.64 -2.73 -0.03
H -1.52 2.61 -0.79
H -1.77 5.38 1.48
C 4.06 -1.56 -2.62
H -0.10 3.61 -0.44
O -0.70 -1.80 -0.48
H 1.27 -0.06 0.21
S -3.79 1.33 1.13
H 1.99 0.39 -2.09
H -2.61 1.58 3.20
C 2.88 -1.63 -3.59
C -0.67 2.74 -0.11
S -2.04 -2.65 1.74
SMILES: C[Si](C)(C)[C@@H]1C[C@H](SCOC[C@@H]2CCCCCS2)CS1

39
C14H20BNO3
C 1.96 -0.72 1.57
H -1.45 0.29 -2.48
C 0.48 2.27 -1.21
H -0.41 1.27 -3.50
C -0.22 1.34 4.64
C 1.66 1.21 3.15
H 3.03 -0.72 1.79
H -3.89 -1.77 -1.25
C 0.02 -0.55 3.17
H 0.62 2.51 -0.16
H -0.19 2.92 -1.75
H -1.60 -0.30 4.55
H 2.56 1.54 -1.40
H -1.36 -3.26 -0.91
O 1.82 -0.04 0.32
C -2.01 -2.39 -0.85
H 0.05 -1.66 -2.79
H -0.77 1.87 5.41
O -0.21 -1.14 0.01
H 2.58 1.63 2.75
C -0.42 0.44 -2.79
H -0.35 -1.49 2.78
H 1.76 1.96 -2.99
O -0.79 -1.21 -4.56
B 0.67 -0.18 -0.41
C 1.65 1.69 -1.94
N -3.36 -2.62 -1.16
C -0.69 0.13 4.16
H 1.62 -1.75 1.48
H -0.78 -0.52 -5.21
H -2.10 -0.33 -0.33
H 1.32 2.83 4.50
C 1.20 -0.02 2.66
C -1.51 -1.23 -0.43
H 1.09 -0.69 -3.84
C 0.47 0.80 -1.61
C 0.95 1.89 4.13
H -3.47 -3.17 -2.00
C 0.06 -0.82 -3.49
SMILES: N/C=C/OB(OCc1ccccc1)C1(CCO)CC1

39
C14H20BNO3
O -0.45 -1.05 -2.30
C 1.84 -0.17 0.38
H 0.41 4.72 2.10
H -2.44 -1.98 -0.30
C 1.39 1.48 2.22
H -1.90 0.88 -1.52
H -2.02 2.38 -2.23
H 1.70 -3.05 0.49
C 1.14 2.21 -0.06
C 0.63 -3.24 0.58
C 0.70 3.74 1.76
H -1.95 -2.96 1.09
C -0.81 1.10 -3.22
H -0.99 0.95 0.95
H 2.93 -0.25 0.32
C 1.02 2.74 2.67
O 1.32 -0.43 -0.90
C -0.08 -3.76 -0.63
C -0.32 -2.34 -0.17
H 1.49 -0.91 1.11
H 1.62 0.70 2.93
H 0.67 -0.26 -3.89
C -0.12 -0.04 -3.19
C 1.45 1.21 0.85
N -1.89 1.40 -2.39
H 0.50 -3.91 -1.53
H 0.96 2.94 3.73
C -1.67 -2.10 0.48
O -1.46 0.26 0.47
B 0.21 -1.20 -1.11
H 0.32 -3.60 1.55
C -1.68 -0.86 1.34
H -2.63 -0.74 1.86
H 0.52 4.25 -0.32
C 0.77 3.47 0.39
H -0.88 -4.47 -0.48
H 1.16 1.99 -1.12
H -0.57 1.83 -3.98
H -0.88 -0.91 2.09
SMILES: N/C=C\OB(OCc1ccccc1)C1(CCO)CC1

33
C11H20OS
H 0.91 -0.47 -3.91
C 0.26 -1.89 2.23
H 2.21 -0.74 3.66
H -2.32 1.50 -1.86
H -0.35 0.14 2.25
C -1.68 1.49 -2.74
H -0.74 -1.83 -2.55
H 2.18 1.61 4.59
H 0.73 2.29 2.31
C 0.19 0.35 -3.92
H 2.70 1.50 2.92
H 0.75 1.52 -1.47
H -2.07 -1.11 -3.45
H -1.16 -3.44 2.08
H 0.75 1.28 -4.01
O 0.83 2.30 3.27
C -1.43 -0.99 -2.58
H -2.06 -1.03 -1.69
C -0.68 0.34 -2.66
C 0.40 -0.26 -0.45
H -1.83 -1.72 2.03
H 0.69 -0.25 4.40
S 1.57 0.06 0.82
C 1.36 -0.07 3.55
C 1.85 1.37 3.59
H -2.31 1.38 -3.63
H -1.17 2.45 -2.80
C 0.21 0.57 -1.47
C 0.58 -0.43 2.29
H 1.11 -2.56 2.30
H -0.43 0.24 -4.81
H -0.11 -1.22 -0.38
C -0.97 -2.38 2.11
SMILES: C=C[C@@H](CCO)S/C=C/C(C)(C)C